Enthalpies of homolysis (computed, gas phase, 298.15 K, from a machine-learned potential, ±2 kJ/mol)

**CN(C)c1cnc(C(=O)Nc2ccncc2N(C)C)[nH]1**

bond	radicals formed	enthalpy of homolysis (kJ/mol)
C-N	[CH3] + C[N]c1cnc(C(=O)Nc2ccncc2N(C)C)[nH]1	268
C-N	C[N]C + CN(C)c1cnccc1NC(=O)c1nc[c][nH]1	430
C-C	CN(C)c1cn[c][nH]1 + CN(C)c1cnccc1N[C]=O	473
C-N	CN(C)c1cnc([C]=O)[nH]1 + CN(C)c1cnccc1[NH]	383
C-N	CN(C)c1cnc(C([NH])=O)[nH]1 + CN(C)c1[c]ccnc1	477
C-N	CN(C)c1cnc(C(=O)Nc2[c]cncc2)[nH]1 + C[N]C	401
C-N	C[N]c1cnccc1NC(=O)c1ncc(N(C)C)[nH]1 + [CH3]	278
C-H	[CH2]N(C)c1cnc(C(=O)Nc2ccncc2N(C)C)[nH]1 + [H]	383
C-H	CN(C)c1[c]nc(C(=O)Nc2ccncc2N(C)C)[nH]1 + [H]	493
N-H	CN(C)c1cnc(C(=O)[N]c2ccncc2N(C)C)[nH]1 + [H]	421
C-H	CN(C)c1cnc(C(=O)Nc2[c]cncc2N(C)C)[nH]1 + [H]	477
C-H	CN(C)c1cnc(C(=O)Nc2c[c]ncc2N(C)C)[nH]1 + [H]	450
C-H	CN(C)c1cnc(C(=O)Nc2ccn[c]c2N(C)C)[nH]1 + [H]	443
C-H	[CH2]N(C)c1cnccc1NC(=O)c1ncc(N(C)C)[nH]1 + [H]	388
N-H	CN(C)C1=CN=C(C(=O)Nc2ccncc2N(C)C)[N]1 + [H]	342

**FCc1c[nH]c2ccccc12**

bond	radicals formed	enthalpy of homolysis (kJ/mol)
C-F	[F] + [CH2]c1c[nH]c2ccccc12	416
C-C	[CH2]F + [c]1c[nH]c2ccccc12	467
C-H	F[CH]c1c[nH]c2ccccc12 + [H]	371
C-H	FCc1[c][nH]c2ccccc12 + [H]	499
N-H	FCC1=C[N]c2ccccc21 + [H]	388
C-H	FCc1c[nH]c2[c]cccc12 + [H]	475
C-H	FCc1c[nH]c2c[c]ccc12 + [H]	473
C-H	FCc1c[nH]c2cc[c]cc12 + [H]	473
C-H	FCc1c[nH]c2ccc[c]c12 + [H]	474

**CSCOCC=O**

bond	radicals formed	enthalpy of homolysis (kJ/mol)
C-S	[CH3] + O=CCOC[S]	310
C-S	C[S] + [CH2]OCC=O	299
C-O	[CH2]SC + [O]CC=O	333
C-O	CSC[O] + [CH2]C=O	317
C-C	[CH2]OCSC + [CH]=O	330
C-H	[CH2]SCOCC=O + [H]	396
C-H	CS[CH]OCC=O + [H]	392
C-H	CSCO[CH]C=O + [H]	351
C-H	CSCOC[C]=O + [H]	371

**CC#CNC(=O)O**

bond	radicals formed	enthalpy of homolysis (kJ/mol)
C-C	[CH3] + [C]#CNC(=O)O	485
C-N	[C]#CC + [NH]C(=O)O	521
C-N	CC#C[NH] + O=[C]O	339
C-O	CC#CN[C]=O + [OH]	460
C-H	[CH2]C#CNC(=O)O + [H]	377
N-H	CC#C[N]C(=O)O + [H]	388
O-H	CC#CNC([O])=O + [H]	461

**CC(C)c1nc(C(C)(C)C)c[nH]1**

bond	radicals formed	enthalpy of homolysis (kJ/mol)
C-C	[CH3] + C[CH]c1nc(C(C)(C)C)c[nH]1	319
C-C	C[CH]C + CC(C)(C)c1c[nH][c]n1	448
C-C	CC(C)c1n[c]c[nH]1 + C[C](C)C	446
C-C	C[C](C)c1c[nH]c(C(C)C)n1 + [CH3]	324
C-H	[CH2]C(C)c1nc(C(C)(C)C)c[nH]1 + [H]	425
C-H	C[C](C)c1nc(C(C)(C)C)c[nH]1 + [H]	356
C-H	[CH2]C(C)(C)c1c[nH]c(C(C)C)n1 + [H]	430
C-H	CC(C)c1nc(C(C)(C)C)[c][nH]1 + [H]	502
N-H	CC(C)C1=NC(C(C)(C)C)=C[N]1 + [H]	384

**C=C(C=O)C1CO1**

bond	radicals formed	enthalpy of homolysis (kJ/mol)
C-C	C=[C]C1CO1 + [CH]=O	401
C-C	C=[C]C=O + [CH]1CO1	460
C-H	[CH]=C(C=O)C1CO1 + [H]	474
C-H	C=C([C]=O)C1CO1 + [H]	382
C-H	C=C(C=O)[C]1CO1 + [H]	394
C-H	C=C(C=O)C1[CH]O1 + [H]	438

**COc1ccncc1O**

bond	radicals formed	enthalpy of homolysis (kJ/mol)
C-O	[CH3] + [O]c1ccncc1O	261
C-O	C[O] + Oc1[c]ccnc1	435
C-O	COc1[c]cncc1 + [OH]	466
C-H	[CH2]Oc1ccncc1O + [H]	413
C-H	COc1[c]cncc1O + [H]	472
C-H	COc1c[c]ncc1O + [H]	451
C-H	COc1ccn[c]c1O + [H]	454
O-H	COc1ccncc1[O] + [H]	367